# Letter cut from germanium, Ge13H20, heated, 1.5 ps at each temperature, computed

{"temperature (K)": "300", "bonds left from before heating": "100%", "pieces": "1", "outcome": "holds its shape"}
{"temperature (K)": "700", "bonds left from before heating": "100%", "pieces": "1", "outcome": "holds its shape"}
{"temperature (K)": "1100", "bonds left from before heating": "100%", "pieces": "1", "outcome": "bends but holds"}
{"temperature (K)": "1600", "bonds left from before heating": "100%", "pieces": "1", "outcome": "holds its shape"}
{"temperature (K)": "2200", "bonds left from before heating": "94%", "pieces": "1", "outcome": "bends but holds"}